Calculated isomers of C9H17P (gas phase, 298.15 K, from a machine-learned potential, ±0.2 kcal/mol)

{"isomer": "C=C(C)[C@H]1CC[C@H]1P(C)C", "relative_enthalpy_kcal_per_mol": 0.8}
{"isomer": "C=C(C)[C@H]1CC[C@@H]1P(C)C", "relative_enthalpy_kcal_per_mol": 0.0}